**Isomers (computed, isolated molecules, 298.15 K)**

C15H19N7O (±1 kcal/mol)

{"isomer": "c1cc(OCN(Cc2nn[nH]n2)[C@H]2CCNC2)c2cc[nH]c2c1", "delta_h_relative_to_the_lowest_isomer_listed_kcal_per_mol": 0.0}
{"isomer": "CNc1ccc(C(=O)NC2CNC2)c(N(C)c2cncnn2)c1", "delta_h_relative_to_the_lowest_isomer_listed_kcal_per_mol": 0.3}
{"isomer": "C=C[C@H]1C[C@](/C=C(\\C#N)c2ncc(C(N)=O)nn2)(CN(C)C)N1", "delta_h_relative_to_the_lowest_isomer_listed_kcal_per_mol": 24.8}

C15H19N (±0.3 kcal/mol)

{"isomer": "C=CC[C@H](C=C)N/C=C\\c1ccc(C)cc1", "delta_h_relative_to_the_lowest_isomer_listed_kcal_per_mol": 0.0}
{"isomer": "C=CC[C@H](C=C)N/C=C/c1ccc(C)cc1", "delta_h_relative_to_the_lowest_isomer_listed_kcal_per_mol": 0.6}

C7H6ClNO3 (±0.5 kcal/mol)

{"isomer": "O=C(O)N(Cl)Oc1ccccc1", "delta_h_relative_to_the_lowest_isomer_listed_kcal_per_mol": 0.0}
{"isomer": "O=[N+]([O-])c1ccc([C@H](O)Cl)cc1", "delta_h_relative_to_the_lowest_isomer_listed_kcal_per_mol": 6.8}
{"isomer": "O=[N+]([O-])c1cccc(OCCl)c1", "delta_h_relative_to_the_lowest_isomer_listed_kcal_per_mol": 15.6}

C12H13N7OS (±0.3 kcal/mol)

{"isomer": "CS[C@H](Cc1ncc2cnncc2n1)[C@@H](C)c1nnno1", "delta_h_relative_to_the_lowest_isomer_listed_kcal_per_mol": 0.0}
{"isomer": "CS[C@H](Cc1ncc2cnncc2n1)[C@H](C)c1nnno1", "delta_h_relative_to_the_lowest_isomer_listed_kcal_per_mol": 1.7}

C5H7NO3 (±0.19 kcal/mol)

{"isomer": "O=[N+]([O-])[C@H]1C[C@@H]1[C@@H]1CO1", "delta_h_relative_to_the_lowest_isomer_listed_kcal_per_mol": 0.0}
{"isomer": "O=[N+]([O-])[C@H]1C[C@@H]1[C@H]1CO1", "delta_h_relative_to_the_lowest_isomer_listed_kcal_per_mol": 0.1}
{"isomer": "O=[N+]([O-])[C@H]1C[C@H]1[C@@H]1CO1", "delta_h_relative_to_the_lowest_isomer_listed_kcal_per_mol": 3.2}
{"isomer": "O=[N+]([O-])[C@H]1C[C@H]1[C@H]1CO1", "delta_h_relative_to_the_lowest_isomer_listed_kcal_per_mol": 3.3}

C12H21NO5S (±0.3 kcal/mol)

{"isomer": "CO[C@H]1[C@H]([N+](=O)[O-])[C@@H](CO)[C@H](C(C)=O)CC[C@@H]1SC", "delta_h_relative_to_the_lowest_isomer_listed_kcal_per_mol": 0.0}
{"isomer": "CO[C@H]1[C@H]([N+](=O)[O-])[C@@H](CO)[C@@H](C(C)=O)CC[C@H]1SC", "delta_h_relative_to_the_lowest_isomer_listed_kcal_per_mol": 0.1}
{"isomer": "CO[C@H]1[C@H]([N+](=O)[O-])[C@@H](CO)[C@H](C(C)=O)CC[C@H]1SC", "delta_h_relative_to_the_lowest_isomer_listed_kcal_per_mol": 1.3}
{"isomer": "CO[C@H]1[C@H]([N+](=O)[O-])[C@H](CO)[C@H](C(C)=O)CC[C@H]1SC", "delta_h_relative_to_the_lowest_isomer_listed_kcal_per_mol": 3.1}

C8H16O2 (±0.2 kcal/mol)

{"isomer": "COC[C@H]1CC[C@H](CO)C1", "delta_h_relative_to_the_lowest_isomer_listed_kcal_per_mol": 0.0}
{"isomer": "COC[C@H]1CC[C@@H](CO)C1", "delta_h_relative_to_the_lowest_isomer_listed_kcal_per_mol": 0.2}

C10H11F3O (±0.2 kcal/mol)

{"isomer": "C=C(C)[C@@H]1C=C[C@H](OC(F)(F)F)C=C1", "delta_h_relative_to_the_lowest_isomer_listed_kcal_per_mol": 0.0}
{"isomer": "C=C(C)[C@@H]1C=C[C@@H](OC(F)(F)F)C=C1", "delta_h_relative_to_the_lowest_isomer_listed_kcal_per_mol": 0.0}